Calculated deprotonation enthalpies of COC(=O)C(CCOC(C)=O)CC(C)=O (gas phase, 298.15 K, machine-learned potential, ±3 kJ/mol):

ion formed,atom,deprotonation enthalpy (kJ/mol)
COC(=O)[C-](CCOC(C)=O)CC(C)=O,C,1485
COC(=O)C([CH-]C(C)=O)CCOC(C)=O,C,1489
[CH2-]C(=O)CC(CCOC(C)=O)C(=O)OC,C,1505
[CH2-]C(=O)OCCC(CC(C)=O)C(=O)OC,C,1515